Vibrations, computed (gas phase, harmonic)

**CCO[C@@H](OB(O)O)N1C[C@](C)(C#N)O[C@@H]1OCC, C10H19BN2O6**

Frequencies (harmonic, cm-1): 17, 28, 38, 41, 61, 67, 76, 89, 100, 124, 150, 167, 199, 214, 229, 254, 258, 269, 273, 300, 315, 336, 371, 381, 414, 467, 482, 523, 550, 560, 589, 617, 663, 678, 696, 730, 794, 812, 817, 826, 854, 898, 913, 944, 961, 987, 999, 1030, 1041, 1062, 1084, 1101, 1115, 1124, 1138, 1148, 1166, 1170, 1191, 1193, 1194, 1210, 1242, 1261, 1283, 1307, 1311, 1348, 1372, 1377, 1396, 1402, 1409, 1413, 1420, 1432, 1445, 1454, 1475, 1492, 1494, 1497, 1500, 1508, 1510, 1526, 1534, 1537, 2288, 3009, 3036, 3038, 3048, 3051, 3053, 3055, 3073, 3079, 3097, 3130, 3133, 3134, 3138, 3139, 3143, 3149, 3778, 3890
Zero-point energy: 8.524 eV
Entropy at 298.15 K (vibrations below 60 cm^-1 counted as 60): 628.3 J/(mol K)
Rotational constants (GHz): 0.504, 0.239, 0.214

**CCO[C@@H]1O[C@@](C)(C#N)CN1[C@@H](OCC)OB(O)O, C10H19BN2O6**

Frequencies (harmonic, cm-1): 26, 34, 41, 45, 49, 58, 63, 66, 94, 131, 148, 172, 189, 205, 217, 228, 247, 259, 267, 304, 337, 356, 368, 394, 396, 454, 478, 484, 536, 538, 566, 584, 599, 626, 680, 684, 793, 816, 826, 827, 863, 911, 936, 940, 965, 973, 988, 1018, 1033, 1049, 1072, 1082, 1115, 1120, 1147, 1155, 1170, 1187, 1190, 1195, 1199, 1208, 1246, 1272, 1284, 1297, 1306, 1343, 1377, 1387, 1397, 1407, 1412, 1420, 1428, 1441, 1448, 1455, 1470, 1493, 1493, 1494, 1499, 1510, 1511, 1528, 1535, 1540, 2293, 3008, 3038, 3042, 3042, 3050, 3050, 3051, 3051, 3054, 3088, 3127, 3129, 3131, 3138, 3138, 3139, 3147, 3888, 3890
Zero-point energy: 8.504 eV
Entropy at 298.15 K (vibrations below 60 cm^-1 counted as 60): 637.8 J/(mol K)
Rotational constants (GHz): 0.403, 0.263, 0.230

**CCO[C@@H]1O[C@](C)(C#N)CN1[C@@H](OCC)OB(O)O, C10H19BN2O6**

Frequencies (harmonic, cm-1): 20, 34, 35, 49, 52, 70, 75, 90, 116, 122, 164, 171, 196, 216, 228, 248, 262, 270, 278, 317, 322, 355, 376, 388, 413, 477, 503, 522, 532, 555, 578, 606, 653, 666, 695, 722, 798, 807, 817, 821, 856, 897, 910, 931, 959, 989, 999, 1016, 1034, 1044, 1078, 1096, 1111, 1124, 1135, 1139, 1157, 1167, 1191, 1195, 1209, 1216, 1246, 1256, 1283, 1307, 1332, 1343, 1365, 1389, 1391, 1403, 1409, 1412, 1422, 1430, 1432, 1440, 1491, 1492, 1494, 1497, 1501, 1503, 1508, 1521, 1524, 1537, 2289, 3016, 3029, 3034, 3049, 3049, 3051, 3052, 3095, 3102, 3107, 3112, 3127, 3131, 3135, 3140, 3149, 3150, 3799, 3900
Zero-point energy: 8.525 eV
Entropy at 298.15 K (vibrations below 60 cm^-1 counted as 60): 625.1 J/(mol K)
Rotational constants (GHz): 0.548, 0.261, 0.197

**C[C@@]1(Cl)c2nn[nH]c2[C@@H](C(N)=O)[C@@H]1N, C7H10ClN5O**

Frequencies (harmonic, cm-1): 62, 73, 104, 133, 167, 208, 223, 255, 262, 291, 312, 355, 378, 382, 421, 468, 478, 545, 585, 614, 621, 656, 715, 732, 750, 776, 860, 872, 934, 942, 1007, 1023, 1027, 1088, 1118, 1134, 1142, 1170, 1179, 1210, 1241, 1272, 1295, 1333, 1361, 1401, 1414, 1426, 1431, 1489, 1501, 1549, 1628, 1634, 1666, 1755, 3021, 3042, 3047, 3121, 3143, 3490, 3522, 3578, 3663, 3705
Zero-point energy: 5.083 eV
Entropy at 298.15 K (vibrations below 60 cm^-1 counted as 60): 466.3 J/(mol K)
Rotational constants (GHz): 0.793, 0.621, 0.406

**C[C@@]1(Cl)c2nn[nH]c2[C@H](C(N)=O)[C@@H]1N, C7H10ClN5O**

Frequencies (harmonic, cm-1): 40, 61, 105, 114, 201, 220, 234, 247, 264, 295, 306, 349, 360, 407, 435, 475, 519, 544, 564, 583, 621, 684, 707, 726, 758, 777, 824, 871, 900, 930, 1016, 1026, 1041, 1083, 1121, 1135, 1147, 1164, 1208, 1230, 1234, 1256, 1294, 1327, 1372, 1389, 1416, 1424, 1434, 1490, 1501, 1544, 1621, 1635, 1663, 1756, 3042, 3049, 3063, 3122, 3144, 3484, 3524, 3591, 3672, 3700
Zero-point energy: 5.086 eV
Entropy at 298.15 K (vibrations below 60 cm^-1 counted as 60): 466.0 J/(mol K)
Rotational constants (GHz): 0.754, 0.701, 0.462

**C[C@@]1(Cl)c2nn[nH]c2[C@H](C(N)=O)[C@H]1N, C7H10ClN5O**

Frequencies (harmonic, cm-1): 60, 76, 108, 129, 157, 194, 240, 257, 283, 298, 323, 361, 378, 391, 414, 460, 482, 503, 608, 611, 634, 668, 715, 738, 753, 803, 850, 869, 927, 948, 1004, 1022, 1027, 1076, 1110, 1134, 1138, 1169, 1179, 1206, 1239, 1285, 1289, 1336, 1361, 1397, 1410, 1425, 1434, 1490, 1501, 1548, 1628, 1630, 1662, 1757, 3008, 3033, 3072, 3114, 3143, 3498, 3528, 3584, 3662, 3706
Zero-point energy: 5.086 eV
Entropy at 298.15 K (vibrations below 60 cm^-1 counted as 60): 465.8 J/(mol K)
Rotational constants (GHz): 0.797, 0.599, 0.395